Calculated bonds broken and formed (gas phase, 298.15 K, bond dissociation enthalpies in kcal/mol, ±0.6 kcal/mol)

CC(=O)C=C(CC(C)=O)C1CC1 + Br (hydrogen bromide) → CC(=O)CBr + CC(=O)C=CC1CC1: ΔH 10.6 kcal/mol
  broken: C-C in CC(=O)C=C(CC(C)=O)C1CC1 92.0, Br-H in Br (hydrogen bromide) 87.2
  formed: C-Br in CC(=O)CBr 62.5, C-H in CC(=O)C=CC1CC1 106.1